## Computed reaction energies (isolated molecules, 298.15 K, ±0.04 eV)

{"reaction": "C=CCNc1cccc(OC(C)=O)c1 + ClCl -> C=CCNc1ccc(Cl)c(OC(C)=O)c1 + Cl", "delta_h_ev": -1.231}
{"reaction": "C=CCNc1cccc(S(C)(=O)=O)c1 + C=CC=C -> CS(=O)(=O)c1cccc(NCC2CC=CCC2)c1", "delta_h_ev": -1.739}
{"reaction": "C=CCNc1cccc(SC)c1 + BrBr -> CSc1cccc(NCC(Br)CBr)c1", "delta_h_ev": -1.404}
{"reaction": "C=CCNc1cccc([N+](=O)[O-])c1 + C=CC=C -> O=[N+]([O-])c1cccc(NCC2CC=CCC2)c1", "delta_h_ev": -1.746}
{"reaction": "C=CCNc1ccccc1 + ClCl -> C=CC(Cl)Nc1ccccc1 + Cl", "delta_h_ev": -1.426}
{"reaction": "C=Cc1cccc(NC)c1 + Cl -> CNc1cccc(C(C)Cl)c1", "delta_h_ev": -0.629}
{"reaction": "C=Cc1cccc(NCC(=O)OC)c1 + BrBr -> COC(=O)CNc1cccc(C(Br)CBr)c1", "delta_h_ev": -1.153}
{"reaction": "C=Cc1cccc(NCC(C)C)c1 + ClCl -> C=Cc1cccc(NCC(C)(C)Cl)c1 + Cl", "delta_h_ev": -1.462}